Bond dissociation enthalpies (calculated, isolated molecules, 298.15 K, machine-learned potential, ±0.5 kcal/mol):

**CC(=O)OCCF**

bond	radicals formed	bond dissociation enthalpy (kcal/mol)
C-F	[CH2]COC(C)=O + [F]	112.8
C-O	C[C]=O + [O]CCF	100.5
C-H	CC(=O)OC[CH]F + [H]	99.4
C-H	[CH2]C(=O)OCCF + [H]	98.7
C-H	CC(=O)O[CH]CF + [H]	97.8
C-C	[CH3] + O=[C]OCCF	95.2
C-C	[CH2]OC(C)=O + [CH2]F	90.8
C-O	CC([O])=O + [CH2]CF	88.7

**CC(=O)OCC[N+](=O)[O-]**

bond	radicals formed	bond dissociation enthalpy (kcal/mol)
C-O	C[C]=O + [O]CC[N+](=O)[O-]	101.1
C-H	CC(=O)OC[CH][N+](=O)[O-] + [H]	99.5
C-H	[CH2]C(=O)OCC[N+](=O)[O-] + [H]	98.7
C-H	CC(=O)O[CH]C[N+](=O)[O-] + [H]	98.0
C-C	[CH3] + O=[C]OCC[N+](=O)[O-]	96.4
C-C	[CH2]OC(C)=O + [CH2][N+](=O)[O-]	89.5
C-O	CC([O])=O + [CH2]C[N+](=O)[O-]	89.2
C-N	[CH2]COC(C)=O + O=[N+][O-]	61.7

**CC(C)(C)CCC#N**

bond	radicals formed	bond dissociation enthalpy (kcal/mol)
C-C	[CH2]CC(C)(C)C + [C]#N	120.7
C-H	[CH2]C(C)(C)CCC#N + [H]	101.8
C-H	CC(C)(C)[CH]CC#N + [H]	100.4
C-H	CC(C)(C)C[CH]C#N + [H]	91.9
C-C	C[C](C)C + [CH2]CC#N	87.4
C-C	[CH3] + C[C](C)CCC#N	86.7
C-C	[CH2]C(C)(C)C + [CH2]C#N	83.2

**CC(C)(C)CCC(=O)O**

bond	radicals formed	bond dissociation enthalpy (kcal/mol)
O-H	CC(C)(C)CCC([O])=O + [H]	109.5
C-O	CC(C)(C)CC[C]=O + [OH]	109.3
C-H	[CH2]C(C)(C)CCC(=O)O + [H]	101.8
C-H	CC(C)(C)[CH]CC(=O)O + [H]	99.7
C-H	CC(C)(C)C[CH]C(=O)O + [H]	92.7
C-C	[CH2]CC(C)(C)C + O=[C]O	92.5
C-C	[CH3] + C[C](C)CCC(=O)O	87.1
C-C	C[C](C)C + [CH2]CC(=O)O	86.1
C-C	[CH2]C(C)(C)C + [CH2]C(=O)O	85.9